Enthalpies of homolysis (calculated, gas phase, 298.15 K, ±0.5 kcal/mol)

OCC(=S)COC(F)(F)F

bond	radicals formed	enthalpy of homolysis (kcal/mol)
C-H	O[CH]C(=S)COC(F)(F)F + [H]	69.5
C-O	[OH] + [CH2]C(=S)COC(F)(F)F	73.7
C-O	[CH2]C(=S)CO + [O]C(F)(F)F	77.0
C-H	OCC(=S)[CH]OC(F)(F)F + [H]	79.2
C-C	[CH2]O + FC(F)(F)OC[C]=S	80.6
C-C	OC[C]=S + [CH2]OC(F)(F)F	81.7
C-O	[O]CC(=S)CO + F[C](F)F	100.5
O-H	[O]CC(=S)COC(F)(F)F + [H]	106.2
C-F	OCC(=S)CO[C](F)F + [F]	125.6

OCC(=S)Cl

bond	radicals formed	enthalpy of homolysis (kcal/mol)
C-H	O[CH]C(=S)Cl + [H]	71.7
C-O	[OH] + [CH2]C(=S)Cl	79.8
C-Cl	OC[C]=S + [Cl]	80.7
C-C	[CH2]O + S=[C]Cl	84.4
O-H	[O]CC(=S)Cl + [H]	109.4

OCC(=S)c1ccc(C(F)(F)F)cc1

bond	radicals formed	enthalpy of homolysis (kcal/mol)
C-H	O[CH]C(=S)c1ccc(C(F)(F)F)cc1 + [H]	68.8
C-O	[OH] + [CH2]C(=S)c1ccc(C(F)(F)F)cc1	78.4
C-C	[CH2]O + FC(F)(F)c1ccc([C]=S)cc1	82.0
C-C	OC[C]=S + FC(F)(F)c1cc[c]cc1	100.5
O-H	[O]CC(=S)c1ccc(C(F)(F)F)cc1 + [H]	108.8
C-C	OCC(=S)c1cc[c]cc1 + F[C](F)F	109.6
C-H	OCC(=S)c1[c]cc(C(F)(F)F)cc1 + [H]	112.0
C-H	OCC(=S)c1c[c]c(C(F)(F)F)cc1 + [H]	114.6
C-F	OCC(=S)c1ccc([C](F)F)cc1 + [F]	118.0

S=C(Br)Cc1ccccc1

bond	radicals formed	enthalpy of homolysis (kcal/mol)
C-Br	S=[C]Cc1ccccc1 + [Br]	65.8
C-C	S=[C]Br + [CH2]c1ccccc1	73.0
C-H	S=C(Br)[CH]c1ccccc1 + [H]	78.8
C-C	[CH2]C(=S)Br + [c]1ccccc1	87.0
C-H	S=C(Br)Cc1c[c]ccc1 + [H]	112.8
C-H	S=C(Br)Cc1cc[c]cc1 + [H]	113.0
C-H	S=C(Br)Cc1[c]cccc1 + [H]	113.1

S=C(CBr)c1ccc(Cl)cc1

bond	radicals formed	enthalpy of homolysis (kcal/mol)
C-Br	[CH2]C(=S)c1ccc(Cl)cc1 + [Br]	51.9
C-C	S=[C]c1ccc(Cl)cc1 + [CH2]Br	81.0
C-H	S=C([CH]Br)c1ccc(Cl)cc1 + [H]	82.5
C-Cl	S=C(CBr)c1cc[c]cc1 + [Cl]	97.1
C-C	S=[C]CBr + Clc1cc[c]cc1	101.4
C-H	S=C(CBr)c1[c]cc(Cl)cc1 + [H]	111.6
C-H	S=C(CBr)c1c[c]c(Cl)cc1 + [H]	114.6

S=C(CBr)c1ccccc1

bond	radicals formed	enthalpy of homolysis (kcal/mol)
C-Br	[CH2]C(=S)c1ccccc1 + [Br]	51.9
C-C	S=[C]c1ccccc1 + [CH2]Br	80.8
C-H	S=C([CH]Br)c1ccccc1 + [H]	82.4
C-C	S=[C]CBr + [c]1ccccc1	100.8
C-H	S=C(CBr)c1[c]cccc1 + [H]	111.4
C-H	S=C(CBr)c1cc[c]cc1 + [H]	113.0
C-H	S=C(CBr)c1c[c]ccc1 + [H]	113.0

S=C(CCl)c1ccc(Cl)cc1

bond	radicals formed	enthalpy of homolysis (kcal/mol)
C-Cl	[CH2]C(=S)c1ccc(Cl)cc1 + [Cl]	64.9
C-C	S=[C]c1ccc(Cl)cc1 + [CH2]Cl	79.0
C-H	S=C([CH]Cl)c1ccc(Cl)cc1 + [H]	80.6
C-Cl	S=C(CCl)c1cc[c]cc1 + [Cl]	97.0
C-C	S=[C]CCl + Clc1cc[c]cc1	100.8
C-H	S=C(CCl)c1[c]cc(Cl)cc1 + [H]	111.9
C-H	S=C(CCl)c1c[c]c(Cl)cc1 + [H]	114.6

S=C(CCl)c1ccccc1

bond	radicals formed	enthalpy of homolysis (kcal/mol)
C-Cl	[CH2]C(=S)c1ccccc1 + [Cl]	64.9
C-C	S=[C]c1ccccc1 + [CH2]Cl	78.9
C-H	S=C([CH]Cl)c1ccccc1 + [H]	80.6
C-C	S=[C]CCl + [c]1ccccc1	100.2
C-H	S=C(CCl)c1[c]cccc1 + [H]	111.6
C-H	S=C(CCl)c1c[c]ccc1 + [H]	112.9
C-H	S=C(CCl)c1cc[c]cc1 + [H]	113.0